Conformers (calculated, gas phase, atoms numbered as in the SMILES, hydrogens last, ±0.004 eV)

NC(=O)CC(O)(O)C=O:

conformer	shape	energy above the lowest (eV)
1	H10-N1-C2-O3 174°; N1-C2-C4-C5 135°; C2-C4-C5-O6 57°; C4-C5-O6-H14 -38°; C4-C5-O7-H15 156°; hydrogen bond O6-H···O3 1.82 Å	0.000
2	H10-N1-C2-O3 9°; N1-C2-C4-C5 138°; C2-C4-C5-O6 176°; C4-C5-O6-H14 -106°; C4-C5-O7-H15 -34°; hydrogen bond O7-H···O3 1.80 Å	0.020
3	H10-N1-C2-O3 -9°; N1-C2-C4-C5 -138°; C2-C4-C5-O6 -56°; C4-C5-O6-H14 34°; C4-C5-O7-H15 139°; hydrogen bond O6-H···O3 1.81 Å	0.021
4	H10-N1-C2-O3 -8°; N1-C2-C4-C5 -126°; C2-C4-C5-O6 63°; C4-C5-O6-H14 148°; C4-C5-O7-H15 40°; hydrogen bond O6-H···O9 2.16 Å; hydrogen bond O7-H···O3 1.89 Å	0.021
5	H10-N1-C2-O3 -180°; N1-C2-C4-C5 179°; C2-C4-C5-O6 64°; C4-C5-O6-H14 -60°; C4-C5-O7-H15 62°; hydrogen bond O6-H···O3 2.12 Å; hydrogen bond O7-H···O3 2.15 Å	0.059

Nc1ccc(C(=O)/C=C\[C@H](O)c2ccco2)cc1:

conformer	shape	energy above the lowest (eV)
1	H19-N1-C2-C3 -159°; C4-C5-C6-O7 -168°; C5-C6-C8-C9 -153°; C8-C9-C10-O11 -77°; C9-C10-O11-H26 69°; hydrogen bond O11-H···O7 1.96 Å	0.000
2	H19-N1-C2-C3 23°; C4-C5-C6-O7 9°; C5-C6-C8-C9 -156°; C8-C9-C10-O11 -74°; C9-C10-O11-H26 69°; hydrogen bond O11-H···O7 1.93 Å	0.001
3	H19-N1-C2-C3 23°; C4-C5-C6-O7 10°; C5-C6-C8-C9 -155°; C8-C9-C10-O11 -80°; C9-C10-O11-H26 69°; hydrogen bond O11-H···O7 2.01 Å	0.026
4	H19-N1-C2-C3 -159°; C4-C5-C6-O7 -167°; C5-C6-C8-C9 -159°; C8-C9-C10-O11 27°; C9-C10-O11-H26 -61°; hydrogen bond O11-H···O7 1.83 Å	0.067
5	H19-N1-C2-C3 -159°; C4-C5-C6-O7 11°; C5-C6-C8-C9 -159°; C8-C9-C10-O11 18°; C9-C10-O11-H26 -49°; hydrogen bond O11-H···O7 1.75 Å	0.078